Isomers (calculated, isolated molecules, 298.15 K):

C19H24N4O (±1.4 kJ/mol):

isomer: relative enthalpy (kJ/mol)
- NC(=O)c1cc2ccncc2nc1C[C@@H]1CC[C@@H]2CNCC[C@H]2C1: 24
- NC(=O)c1cc2ccncc2nc1C[C@@H]1CC[C@@H]2CNCC[C@@H]2C1: 22
- NC(=O)c1cc2ccncc2nc1C[C@@H]1CC[C@H]2CNCC[C@H]2C1: 6
- NC(=O)c1cc2ccncc2nc1C[C@@H]1CC[C@H]2CNCC[C@@H]2C1: 0

C19H35NO2S (±4 kJ/mol):

- CS[C@@H]1[C@@H](COC2CCCCCCC2)[C@@H]2NCCC[C@@H]2C[C@@H]1O: 33
- CN(C)[C@@H]1C[C@H]2[C@@H](CSC[C@@H]2OC[C@H]2CC[C@H](C)CC2)C[C@H]1O: 12
- CC(=O)N(C(C)C)[C@@H]1CCC[C@@H](S[C@H]2CCCCCCO2)CC1: 0

C10H18O2 (±2 kJ/mol):

- COC(CC1CC1)(OC)C1CC1: 243
- CC#CCC(OC)(OC)C(C)C: 220
- CO[C@@](O)(CC1CC1)C1CCC1: 187
- C#CC[C@@H](O)[C@@H](O)CC(C)(C)C: 159
- CC#C[C@@H](O)[C@H](O)CC(C)(C)C: 156
- CC(=O)C/C=C\[C@@H](O)C(C)(C)C: 45
- OCC[C@@]12CCCO[C@@H]1CCC2: 40
- C=C(C)[C@@H](CC(C)C)OC(C)=O: 0

C11H9NOS2 (±1 kJ/mol):

- O=C1N[C@@H](c2cccs2)[C@@H]1c1cccs1: 0
- O=C1N[C@@H](c2cccs2)[C@H]1c1cccs1: 0

C10H9F3N4O2S3 (±1.3 kJ/mol):

- N#Cc1nnsc1S[C@@H](OC(F)(F)F)[C@@H]1CCS[C@@H]1/C=N\O: 14
- N#Cc1nnsc1S[C@@H](OC(F)(F)F)[C@H]1CCS[C@@H]1/C=N/O: 6
- N#Cc1nnsc1S[C@@H](OC(F)(F)F)[C@@H]1CCS[C@@H]1/C=N/O: 5
- N#Cc1nnsc1S[C@@H](OC(F)(F)F)[C@@H]1CCS[C@H]1/C=N/O: 0

C12H22O2 (±1 kJ/mol):

- CC(=O)O[C@@H]1CCCC[C@H]1C(C)(C)C: 4
- CC(=O)O[C@@H]1CCCC[C@@H]1C(C)(C)C: 0